Tautomeric equilibria, calculated (isolated molecules, 298.15 K, ±0.016 eV)

tautomer A                  tautomer B              ΔH (A to B) (eV)  ΔG (A to B) (eV)
O=C[SiH2]C=[N+]([O-])O      O=C[SiH2]C[N+](=O)[O-]  -0.404            -0.410
N=C1CC=C(S)N1               Nc1ccc(S)[nH]1          -0.320            -0.346
NC1=NC(S)=CC1               Nc1ccc(S)[nH]1          -0.172            -0.182
NC1=CCC(S)=N1               Nc1ccc(S)[nH]1          -0.277            -0.312
NC1=NC(=S)CC1               Nc1ccc(S)[nH]1          0.208             0.195
O=c1[nH]c([N+](=O)[O-])cs1  O=[N+]([O-])c1csc(O)n1  0.329             0.329
CC=CO                       CCC=O (propanal)        -0.386            -0.367
CC=CC(=O)C=CC               C=CCC(=O)CC=C           0.369             0.370
C=CCC(=O)C=CC               C=CCC(=O)CC=C           0.189             0.202
C=CC=C(O)C=CC               C=CCC(=O)CC=C           0.028             0.024
C=CC=C(O)CC=C               C=CCC(=O)CC=C           -0.195            -0.212
C#CCOCN=C(C)O               C#CCOCNC(C)=O           -0.499            -0.551
C#CCOCNC(=C)O               C#CCOCNC(C)=O           -0.996            -1.028
C=CCOCC(=C)O                C=CCOCC(C)=O            -0.423            -0.470
C=CCOC=C(C)O                C=CCOCC(C)=O            -0.309            -0.331
OC1=NCC1CF                  O=C1NCC1CF              -0.695            -0.706
OC1=C(CF)CN1                O=C1NCC1CF              -1.321            -1.307